Geometry, calculated (gas phase, Å, at the energy minimum):

20
C8H9FN2
C -0.03 1.60 0.71
H 1.77 1.43 -2.05
C 0.81 -0.25 -1.44
C -1.01 -0.41 1.88
H -1.35 0.24 2.68
H 0.82 1.83 1.35
H 1.61 -0.93 -1.69
N -1.30 -1.71 2.03
C 0.09 -0.74 -0.22
C -0.90 -2.53 1.06
C 0.32 1.99 -0.72
C -0.23 -2.07 -0.05
H -0.88 2.17 1.06
H 0.71 3.01 -0.75
N 1.35 1.08 -1.20
H 0.10 -0.27 -2.28
H -0.58 1.96 -1.34
F 0.14 -2.95 -1.01
C -0.33 0.13 0.80
H -1.12 -3.59 1.17

Structure: Fc1cncc2c1CNCC2

7
C2HFN2O
N 0.19 -1.39 -0.28
N -0.09 0.64 -1.26
O 0.09 -0.71 -1.46
C -0.10 0.76 0.03
H 0.11 -0.74 1.70
F -0.26 1.93 0.61
C 0.07 -0.49 0.66

Structure: Fc1cnon1